Acidities of O=C(c1ccccc1F)C1CC2CCCC2N1, computed (isolated molecules, 298.15 K, machine-learned potential, ±3 kJ/mol):

ion formed	atom	deprotonation enthalpy (kJ/mol)
O=C(c1ccccc1F)[C-]1CC2CCCC2N1	C	1504
O=C(c1ccccc1F)C1CC2CCCC2[N-]1	N	1551